# Calculated conformers of CC(C)(C)c1ncc(/C=N/O)c2cc(O)ccc12 (isolated molecules, atoms numbered as in the SMILES, hydrogens last, machine-learned potential, ±0.1 kcal/mol)

conformer: shape | relative energy (kcal/mol)
- 1: C1-C2-C5-N6 1°; C7-C8-C9-N10 -178°; C9-N10-O11-H30 -180°; C13-C14-O15-H32 0° | 0.00
- 2: C1-C2-C5-N6 0°; C7-C8-C9-N10 180°; C9-N10-O11-H30 -180°; C13-C14-O15-H32 -180° | 1.23
- 3: C1-C2-C5-N6 -119°; C7-C8-C9-N10 33°; C9-N10-O11-H30 -178°; C13-C14-O15-H32 0° | 1.85